# Geometry of COc1ccc([C@H]2C[C@H]2/C=C\CO)cc1, C13H16O2 (computed, gas phase, Å, at the energy minimum)

31
COc1ccc([C@H]2C[C@H]2/C=C\CO)cc1 C13H16O2
C -0.5000 -1.2975 1.7401
H 1.2376 -2.2244 3.6864
C -1.0401 -1.1251 0.4657
H 2.4380 -1.1489 -2.5209
C 0.6507 -1.5151 4.2723
H -1.4606 -1.9848 -0.0404
C -1.0438 0.1097 -0.1762
C 0.5192 1.4343 -2.5219
C -0.4837 1.1950 0.5097
O 2.2418 -0.8936 -0.5391
H 0.7595 -1.1569 -1.9748
H 0.4912 1.8829 2.2992
H -0.4562 2.1727 0.0503
C 0.0552 1.0442 1.7758
H -0.3524 -1.9153 4.4296
H -1.8682 2.4024 -1.5881
H -2.1925 -0.6572 -1.8236
C 1.6320 0.7890 -2.1595
H -0.9618 0.2969 -3.6498
H 0.5839 2.5010 -2.7115
H 2.5531 1.3505 -2.0520
H -2.9440 1.5071 -2.7520
H 1.6011 -0.5371 0.0837
C -0.8213 0.8154 -2.7095
O 0.6036 -0.2497 3.6416
C -1.6008 0.2055 -1.5473
H -0.5139 -2.2772 2.1915
H 1.1296 -1.3533 5.2318
C 1.7288 -0.6704 -1.8456
C 0.0513 -0.2046 2.4011
C -2.0373 1.5046 -2.1665

Rotational constants (GHz): 1.070, 0.399, 0.346